Bonds broken and formed (computed, gas phase, 298.15 K, bond dissociation enthalpies in kJ/mol, ±2 kJ/mol)

CC(C)C(=O)CCC=O + Br -> O=CBr + CCC(=O)C(C)C; broken C-C in CC(C)C(=O)CCC=O 357.7, Br-H in Br 364.7; formed C-Br in O=CBr 283.1, C-H in CCC(=O)C(C)C 425.0; ΔH 722.4 - 708.1 = 14.3 kJ/mol

C#CCC(=O)C=CCC(N)=O + O -> C#CO + CC(=O)C=CCC(N)=O; broken C-C in C#CCC(=O)C=CCC(N)=O 490.1, O-H in O 496.4; formed C-O in C#CO 512.3, C-H in CC(=O)C=CCC(N)=O 400.9; ΔH 986.5 - 913.2 = 73.3 kJ/mol